**Calculated deprotonation enthalpies of C#Cc1ccc(C#C)o1 (gas phase, 298.15 K, from a machine-learned potential, ±2 kJ/mol)**

ion formed: atom | deprotonation enthalpy (kJ/mol)
[C-]#Cc1ccc(C#C)o1: C | 1522